Geometry (calculated, gas phase, Å, at the energy minimum)

32
C8H16FN3O4
H 0.853 -0.211 -3.024
H 0.028 -2.665 0.689
O -1.165 -0.023 -3.224
N -0.652 -2.541 -0.048
C -0.217 -0.314 -1.120
H -0.963 -3.458 -0.331
H 1.754 -0.044 3.627
C -2.268 0.035 -2.322
H 0.198 1.341 -2.427
F 1.507 -1.193 1.176
H 3.285 0.770 1.743
H 0.045 0.437 3.527
H 1.016 -2.032 -1.294
H 2.523 1.690 0.427
N 1.176 1.012 1.871
H 1.284 1.652 3.841
H -2.886 -0.847 -2.489
C -1.707 0.037 -0.903
O 0.668 0.352 -0.239
O -2.024 1.424 0.930
O -1.645 2.371 -0.984
H -0.552 -2.157 -2.090
H -0.294 -0.357 1.444
C -0.053 -1.838 -1.175
N -1.808 1.393 -0.272
H -2.193 -0.648 -0.217
C 2.498 1.489 1.493
H -2.860 0.931 -2.501
H 2.690 2.418 2.026
C 0.679 -0.029 1.085
C 1.065 0.739 3.293
C 0.021 0.267 -2.509
SMILES: CN(C)[C@H](F)O[C@]1(CN)COC[C@@H]1[N+](=O)[O-]